## Reaction enthalpies from bond strengths (calculated, isolated molecules, 298.15 K, bond dissociation enthalpies in kcal/mol, from a machine-learned potential, ±0.6 kcal/mol)

NC(=O)c1cc(S)ccc1C(=O)O + OO → NO + O=C(O)c1ccc(S)cc1C(=O)O: ΔH -22.3 kcal/mol
  broken: N-C in NC(=O)c1cc(S)ccc1C(=O)O 97.0, O-O in OO 50.1
  formed: N-O in NO 63.6, C-O in O=C(O)c1ccc(S)cc1C(=O)O 105.8

CC(=O)c1cc(C(N)=O)on1 + ClCl → Cl + CC(=O)c1noc(C(N)=O)c1Cl: ΔH -20.4 kcal/mol
  broken: H-C in CC(=O)c1cc(C(N)=O)on1 124.3, Cl-Cl in ClCl 57.8
  formed: H-Cl in Cl 103.0, C-Cl in CC(=O)c1noc(C(N)=O)c1Cl 99.5

CCc1c[nH]c(C(=O)OC)n1 + S → CS + COC(=O)c1nc(C)c[nH]1: ΔH 4.4 kcal/mol
  broken: C-C in CCc1c[nH]c(C(=O)OC)n1 79.6, S-H in S 90.9
  formed: C-S in CS 74.4, C-H in COC(=O)c1nc(C)c[nH]1 91.7